Calculated conformers (gas phase, atoms numbered as in the SMILES, hydrogens last, machine-learned potential, ±0.4 kJ/mol)

**CN(C(F)F)[C@H]1CC[C@]23CCO[C@@H]2S[C@@H](S(N)(=O)=O)[C@]13C(N)=O**

conformer	shape	relative energy (kJ/mol)
1	C1-N2-C3-F4 80°; C1-N2-C6-C7 -46°; S14-C15-S16-N17 51°; C15-S16-N17-H39 -69°; C15-C20-C21-N22 -129°; hydrogen bond N17-H···O23 1.94 Å; hydrogen bond N22-H···N2 1.98 Å	0.00
2	C1-N2-C3-F4 161°; C1-N2-C6-C7 169°; S14-C15-S16-N17 54°; C15-S16-N17-H39 -136°; C15-C20-C21-N22 -139°; hydrogen bond N17-H···O23 2.07 Å; hydrogen bond N22-H···N2 1.93 Å	6.31
3	C1-N2-C3-F4 73°; C1-N2-C6-C7 -17°; S14-C15-S16-N17 53°; C15-S16-N17-H39 -69°; C15-C20-C21-N22 -119°; hydrogen bond N17-H···O23 1.98 Å; hydrogen bond N22-H···N2 1.94 Å	12.64
4	C1-N2-C3-F4 67°; C1-N2-C6-C7 84°; S14-C15-S16-N17 65°; C15-S16-N17-H39 -61°; C15-C20-C21-N22 -96°; hydrogen bond N22-H···N2 2.01 Å	23.08

**CN(C(F)F)[C@H]1CC[C@@]23CCO[C@H]2S[C@H](S(N)(=O)=O)[C@]13C(N)=O**

conformer	shape	relative energy (kJ/mol)
1	C1-N2-C3-F4 60°; C1-N2-C6-C7 173°; S14-C15-S16-N17 43°; C15-S16-N17-H39 74°; C15-C20-C21-N22 -83°; hydrogen bond N22-H···N2 1.93 Å	0.00
2	C1-N2-C3-F4 -64°; C1-N2-C6-C7 46°; S14-C15-S16-N17 47°; C15-S16-N17-H39 -58°; C15-C20-C21-N22 -84°; hydrogen bond N22-H···N2 1.95 Å	0.00
3	C1-N2-C3-F4 49°; C1-N2-C6-C7 -25°; S14-C15-S16-N17 65°; C15-S16-N17-H39 124°; C15-C20-C21-N22 -64°	8.73
4	C1-N2-C3-F4 60°; C1-N2-C6-C7 174°; S14-C15-S16-N17 125°; C15-S16-N17-H39 129°; C15-C20-C21-N22 -79°; hydrogen bond N22-H···N2 1.96 Å	11.23
5	C1-N2-C3-F4 56°; C1-N2-C6-C7 58°; S14-C15-S16-N17 140°; C15-S16-N17-H39 122°; C15-C20-C21-N22 -85°; hydrogen bond N22-H···N2 1.97 Å	11.36

**NCCCO[C@H](c1nncc(/C=N/O)n1)[N+](=O)[O-]**

conformer	shape	relative energy (kJ/mol)
1	H19-N1-C2-C3 175°; N1-C2-C3-C4 -55°; C2-C3-C4-O5 -57°; C3-C4-O5-C6 108°; C4-O5-C6-C7 -160°	0.00
2	H19-N1-C2-C3 -171°; N1-C2-C3-C4 62°; C2-C3-C4-O5 63°; C3-C4-O5-C6 169°; C4-O5-C6-C7 45°	4.94
3	H19-N1-C2-C3 -53°; N1-C2-C3-C4 -56°; C2-C3-C4-O5 -55°; C3-C4-O5-C6 176°; C4-O5-C6-C7 -160°	6.92
4	H19-N1-C2-C3 -49°; N1-C2-C3-C4 78°; C2-C3-C4-O5 -61°; C3-C4-O5-C6 180°; C4-O5-C6-C7 -161°; hydrogen bond N1-H···O5 2.26 Å	8.18
5	H19-N1-C2-C3 -68°; N1-C2-C3-C4 -179°; C2-C3-C4-O5 67°; C3-C4-O5-C6 -164°; C4-O5-C6-C7 71°	14.25

**COc1c(OC(=O)O)nnnc1C(F)F**

conformer	shape	relative energy (kJ/mol)
1	C1-O2-C3-C4 -28°; C3-C4-O5-C6 179°; C4-O5-C6-O7 -178°; O5-C6-O8-H19 0°; N11-C12-C13-F14 -121°; hydrogen bond O8-H···N9 1.67 Å	0.00
2	C1-O2-C3-C4 -2°; C3-C4-O5-C6 180°; C4-O5-C6-O7 -180°; O5-C6-O8-H19 0°; N11-C12-C13-F14 -120°; hydrogen bond O8-H···N9 1.67 Å	0.24
3	C1-O2-C3-C4 -25°; C3-C4-O5-C6 110°; C4-O5-C6-O7 -13°; O5-C6-O8-H19 179°; N11-C12-C13-F14 119°	4.18
4	C1-O2-C3-C4 135°; C3-C4-O5-C6 -62°; C4-O5-C6-O7 -7°; O5-C6-O8-H19 -1°; N11-C12-C13-F14 -108°	6.99
5	C1-O2-C3-C4 -69°; C3-C4-O5-C6 -88°; C4-O5-C6-O7 0°; O5-C6-O8-H19 180°; N11-C12-C13-F14 -119°	8.43

**O=C1NC(=O)[C@H](C2CCC2)[C@H]1S**

conformer	shape	relative energy (kJ/mol)
1	C4-C6-C7-C8 -172°; C6-C11-S12-H23 166°	0.00
2	C4-C6-C7-C8 175°; C6-C11-S12-H23 165°	0.51
3	C4-C6-C7-C8 74°; C6-C11-S12-H23 168°	1.64
4	C4-C6-C7-C8 -173°; C6-C11-S12-H23 163°	5.43
5	C4-C6-C7-C8 70°; C6-C11-S12-H23 64°	7.62

**O=C1NC(=O)[C@H](C2CCC2)[C@@H]1S**

conformer	shape	relative energy (kJ/mol)
1	C4-C6-C7-C8 174°; C6-C11-S12-H23 -166°	0.00
2	C4-C6-C7-C8 166°; C6-C11-S12-H23 -162°	2.38
3	C4-C6-C7-C8 62°; C6-C11-S12-H23 -164°	2.65
4	C4-C6-C7-C8 66°; C6-C11-S12-H23 -169°	2.90
5	C4-C6-C7-C8 173°; C6-C11-S12-H23 -60°	7.24